**Reaction thermochemistry (computed, isolated molecules, 298.15 K, ±3 kJ/mol)**

reaction: type; ΔH (kJ/mol); ΔG (kJ/mol)
NCNC(N)=O + ClCl (chlorine) = NC(=O)NC(N)Cl + Cl (hydrogen chloride): chlorination of a saturated carbon; -137; -133
NNC(=O)NCF + O (water) = NN (hydrazine) + O=C(O)NCF: hydrolysis of the C(=O)-N bond; 26; 22
NNC(=O)NOc1ccccc1 + O[N+](=O)[O-] (nitric acid) = NNC(=O)NOc1cccc([N+](=O)[O-])c1 + O (water): nitration of the aromatic ring with nitric acid; -123; -116
Nc1ccc(NC(=O)NCc2ccccc2)cc1 + ClCl (chlorine) = Nc1ccc(NC(=O)NCc2ccc(Cl)cc2)cc1 + Cl (hydrogen chloride): chlorination of the aromatic ring; -123; -121